Geometry (calculated, gas phase, Å, at the energy minimum)

32
C12H12N2O5S
C -0.2428 3.7348 -2.5361
N -2.1710 -1.3356 0.1944
H 0.7817 4.1037 -2.5882
H -0.1149 -0.8074 -2.9317
C 1.6357 1.7001 0.7733
H 1.1626 3.3868 -0.4518
C -1.3792 -2.1879 -0.3651
C 0.3514 1.5702 -1.2646
N 0.8056 -0.4152 -0.0098
H 0.0902 -1.2526 2.8793
C -2.1757 -3.2976 1.2775
H -3.4112 -1.6231 1.9450
H -1.5847 -0.3323 -2.0801
C 0.2292 0.1817 -1.0486
C -0.2595 2.2299 -2.4566
H 1.4185 -2.2925 3.4785
H -0.7780 4.0353 -3.4303
H -2.2896 -4.1720 1.8872
C -0.5780 -0.7235 -1.9545
O 2.3750 0.3685 3.2861
O 3.3902 -1.2430 1.6952
C 1.0623 2.3187 -0.3278
H -0.7119 4.1765 -1.6576
H 0.8749 -2.4283 1.7742
H 2.1718 2.2413 1.5376
S 2.2384 -0.5641 2.2052
O -1.3060 -3.3958 0.2099
C -2.6963 -2.0566 1.2701
C 1.4786 0.3287 0.8571
O -0.6286 -2.0523 -1.4417
O -0.7532 1.5649 -3.3455
C 1.0145 -1.7613 2.6192

Structure: CC(=O)c1ccc(S(C)(=O)=O)nc1COc1ncco1

21
C6H13NO
H 0.0332 2.8874 0.1061
H -0.5845 -1.7948 -0.9977
H 0.6657 -2.5215 0.0099
H -1.5893 0.5406 -1.0125
C 0.5410 0.5660 -1.3583
H -1.4684 -2.4402 1.2510
H 1.3484 1.2955 -1.4222
H -0.5194 1.5184 1.0570
C 0.0220 -1.6497 -0.1031
H -1.0234 1.9075 -1.9409
H 0.4794 0.0485 -2.3192
H -1.6949 2.6266 0.3491
C -0.8817 -1.5314 1.1257
H 3.0200 -0.9210 1.7142
H -0.2840 -1.3821 2.0216
C 0.8935 -0.4429 -0.3066
O 2.1920 -1.2125 1.3277
C -0.7857 1.2775 -1.0827
N 1.9522 -0.2016 0.3705
C -0.7429 2.1254 0.1802
H -1.5731 -0.6956 1.0302

Structure: CCC/C(CC)=N/O